**Conformers (computed, isolated molecules, atoms numbered as in the SMILES, hydrogens last, from a machine-learned potential, ±0.4 kJ/mol)**

**C#C[C@@H]1CC[C@H]1F**

conformer  shape                    ΔE (kJ/mol)
1          differs in other angles  0.0
2          differs in other angles  10.3

14
C#C[C@@H]1CC[C@H]1F conformer 1, 0.0 kJ/mol
C 0.1298 -2.5657 1.4437
C -0.1154 -1.6470 0.7021
C -0.3616 -0.5104 -0.1646
C 0.8341 0.1685 -0.8895
C 0.1318 1.5285 -0.6711
C -0.6430 0.8639 0.4645
F -1.9647 1.2116 0.6071
H 0.3375 -3.3796 2.0924
H -1.1533 -0.7254 -0.8824
H 1.0279 -0.1453 -1.9100
H 1.7426 0.0771 -0.2992
H -0.5450 1.7569 -1.4924
H 0.7373 2.3976 -0.4345
H -0.1579 0.9691 1.4339

14
C#C[C@@H]1CC[C@H]1F conformer 2, 10.3 kJ/mol
C -2.5481 0.6214 -0.8094
C -1.3451 0.6184 -0.7251
C 0.1009 0.5801 -0.5852
C 0.6955 -0.8597 -0.6435
C 0.6960 -0.8803 0.9024
C 0.5563 0.6439 0.8928
F 1.8018 1.2456 0.9673
H -3.6057 0.6351 -0.8956
H 0.5742 1.3274 -1.2186
H 1.7009 -0.8484 -1.0549
H 0.0940 -1.6036 -1.1560
H -0.1992 -1.3502 1.3037
H 1.5755 -1.2631 1.4117
H -0.0968 1.1334 1.6103

**C#C[C@@H]1CC[C@@H]1N**

conformer  shape              ΔE (kJ/mol)
1          C5-C6-N7-H15 -64°  0.0
2          C5-C6-N7-H15 -51°  4.5
3          C5-C6-N7-H15 -48°  6.7
4          C5-C6-N7-H15 80°   7.4
5          C5-C6-N7-H15 -59°  15.5

16
C#C[C@@H]1CC[C@@H]1N conformer 1, 0.0 kJ/mol
C 1.2369 1.7721 1.5555
C 0.7911 0.7022 1.2183
C 0.2139 -0.5498 0.7609
C 0.9969 -1.1829 -0.4213
C 0.0565 -0.4469 -1.3980
C -0.9664 -0.3182 -0.2602
N -1.7893 0.8574 -0.2428
H 1.6502 2.6972 1.8720
H -0.0032 -1.1958 1.6100
H 2.0586 -0.9617 -0.4734
H 0.8449 -2.2601 -0.4459
H -0.2576 -0.9555 -2.3055
H 0.4532 0.5357 -1.6529
H -1.6079 -1.1988 -0.2312
H -1.2169 1.6807 -0.0975
H -2.4609 0.8244 0.5121

16
C#C[C@@H]1CC[C@@H]1N conformer 2, 4.5 kJ/mol
C 1.9709 -0.4285 1.7897
C 1.3876 0.1186 0.8863
C 0.6467 0.7486 -0.1972
C -0.6729 1.4059 0.2968
C -1.4032 0.0826 -0.0114
C -0.2402 -0.2674 -0.9730
N 0.2829 -1.5963 -1.1425
H 2.5016 -0.8949 2.5818
H 1.3159 1.3597 -0.7995
H -0.6813 1.7677 1.3203
H -0.9770 2.2027 -0.3790
H -2.4098 0.1286 -0.4209
H -1.3886 -0.5797 0.8538
H -0.4471 0.1538 -1.9576
H 0.5021 -2.0063 -0.2433
H -0.3876 -2.1951 -1.6044

16
C#C[C@@H]1CC[C@@H]1N conformer 3, 6.7 kJ/mol
C -1.6159 2.2219 0.8853
C -1.1732 1.1039 0.7797
C -0.6083 -0.2166 0.5887
C 0.8459 -0.4921 1.0495
C 1.0507 -1.3252 -0.2350
C -0.1678 -0.6234 -0.8668
N 0.2291 0.4455 -1.7552
H -2.0163 3.1984 0.9983
H -1.2800 -0.9762 0.9900
H 1.4368 0.4216 1.0484
H 0.9680 -0.9904 2.0073
H 0.8643 -2.3836 -0.0650
H 1.9880 -1.2075 -0.7735
H -0.8821 -1.2569 -1.3885
H 0.9236 1.0349 -1.3115
H -0.5628 1.0459 -1.9518

16
C#C[C@@H]1CC[C@@H]1N conformer 4, 7.4 kJ/mol
C 0.4924 2.2778 1.7973
C 0.1040 1.6055 0.8734
C -0.3343 0.7706 -0.2295
C -1.4304 -0.3013 -0.0028
C -0.6596 -1.2115 -0.9831
C 0.6052 -0.3691 -0.7157
N 1.3432 -0.9202 0.4060
H 0.8195 2.8735 2.6124
H -0.6007 1.3947 -1.0827
H -2.4497 -0.0213 -0.2544
H -1.3862 -0.6822 1.0128
H -0.5882 -2.2690 -0.7415
H -1.0095 -1.0893 -2.0071
H 1.2225 -0.1195 -1.5827
H 1.8980 -1.7107 0.1070
H 1.9739 -0.2280 0.7904

**C#C[C@@H]1CC[C@H]1N**

conformer  shape              ΔE (kJ/mol)
1          C5-C6-N7-H15 179°  0.0
2          C5-C6-N7-H15 -70°  4.5
3          C5-C6-N7-H15 173°  10.4

16
C#C[C@@H]1CC[C@H]1N conformer 1, 0.0 kJ/mol
C 0.1911 1.6253 -2.5754
C -0.0494 0.8252 -1.7043
C -0.3051 -0.1031 -0.6204
C -1.4588 0.1705 0.3764
C -0.5636 -0.4093 1.4924
C 0.6562 -0.1025 0.6112
N 1.7909 -0.9807 0.7069
H 0.3928 2.3245 -3.3479
H -0.3837 -1.1236 -1.0021
H -1.6117 1.2408 0.4985
H -2.4103 -0.3132 0.1758
H -0.7000 -1.4881 1.5809
H -0.6011 0.0389 2.4812
H 0.9905 0.9210 0.7817
H 2.5287 -0.6962 0.0769
H 1.5335 -1.9295 0.4681

16
C#C[C@@H]1CC[C@H]1N conformer 2, 4.5 kJ/mol
C 0.8720 2.2579 -1.8745
C 0.7888 1.2558 -1.2073
C 0.6320 0.0592 -0.4009
C -0.1187 -1.1639 -0.9880
C -0.7109 -1.4029 0.4179
C -0.4106 0.0701 0.7420
N 0.1042 0.3643 2.0639
H 0.9534 3.1380 -2.4620
H 1.5894 -0.2553 0.0160
H -0.8767 -0.8434 -1.6993
H 0.4875 -1.9484 -1.4313
H -0.0681 -2.0481 1.0151
H -1.7418 -1.7398 0.4892
H -1.2545 0.6975 0.4351
H -0.6166 0.2193 2.7602
H 0.3707 1.3397 2.1238

16
C#C[C@@H]1CC[C@H]1N conformer 3, 10.4 kJ/mol
C -2.7907 -0.9319 -0.5983
C -1.7057 -0.4098 -0.6755
C -0.3879 0.2023 -0.7305
C 0.7709 -0.8306 -0.8319
C 0.9502 -0.7264 0.6972
C 0.1597 0.5961 0.6733
N 1.0694 1.7233 0.5387
H -3.7480 -1.3866 -0.5421
H -0.3723 1.0106 -1.4599
H 0.5113 -1.8016 -1.2430
H 1.6149 -0.4096 -1.3699
H 0.4054 -1.5072 1.2233
H 1.9664 -0.6650 1.0810
H -0.6038 0.7193 1.4446
H 0.5498 2.5819 0.4063
H 1.6106 1.8351 1.3866

**C#C[C@@H]1CC[C@@H]1N(C)C**

conformer  shape              ΔE (kJ/mol)
1          C5-C6-N7-C8 64°    0.0
2          C5-C6-N7-C8 -177°  9.0
3          C5-C6-N7-C8 -174°  10.0
4          C5-C6-N7-C8 -45°   13.6

**C#C[C@@H]1CC[C@H]1OC(F)(F)F**

conformer  shape                                 ΔE (kJ/mol)
1          C5-C6-O7-C8 -83°; C6-O7-C8-F9 178°    0.0
2          C5-C6-O7-C8 -172°; C6-O7-C8-F9 61°    0.3
3          C5-C6-O7-C8 28°; C6-O7-C8-F9 -68°     8.3
4          C5-C6-O7-C8 81°; C6-O7-C8-F9 -172°    9.3
5          C5-C6-O7-C8 -169°; C6-O7-C8-F9 -177°  9.7

18
C#C[C@@H]1CC[C@H]1OC(F)(F)F conformer 1, 0.0 kJ/mol
C 0.9629 -2.5371 -2.0424
C 0.7388 -1.4314 -1.6173
C 0.5006 -0.1091 -1.0705
C 1.6808 0.6981 -0.4625
C 0.6975 1.2353 0.6019
C -0.1851 0.0193 0.2942
O -1.5971 0.2013 0.1893
C -2.2624 0.1988 1.3497
F -3.5392 0.4216 1.1007
F -2.1583 -0.9644 2.0016
F -1.8262 1.1450 2.1920
H 1.1522 -3.5099 -2.4223
H -0.0409 0.5153 -1.7815
H 2.1651 1.4158 -1.1166
H 2.4245 0.0306 -0.0345
H 0.2066 2.1456 0.2636
H 1.0474 1.3601 1.6215
H 0.0328 -0.8350 0.9331

18
C#C[C@@H]1CC[C@H]1OC(F)(F)F conformer 2, 0.3 kJ/mol
C 1.9656 2.1418 0.8791
C 0.9428 1.5771 0.5825
C -0.2819 0.8649 0.2715
C -1.2534 0.5108 1.4306
C -1.5410 -0.8295 0.7186
C -0.2187 -0.6529 -0.0201
O -0.2737 -1.0853 -1.3779
C 0.8957 -1.1137 -2.0316
F 1.7753 -1.9519 -1.4719
F 0.6687 -1.5182 -3.2684
F 1.4842 0.0842 -2.0804
H 2.8673 2.6438 1.1272
H -0.8261 1.3513 -0.5381
H -2.0854 1.1876 1.5953
H -0.7059 0.3710 2.3595
H -2.3659 -0.7332 0.0154
H -1.6683 -1.7254 1.3179
H 0.6206 -1.1225 0.4905

18
C#C[C@@H]1CC[C@H]1OC(F)(F)F conformer 3, 8.3 kJ/mol
C -2.9766 1.5806 0.5943
C -1.8463 1.1609 0.5875
C -0.4842 0.6662 0.5321
C 0.6544 1.6064 0.0472
C 1.3156 0.3870 -0.6359
C -0.0831 -0.2450 -0.6438
O -0.3198 -1.6521 -0.5626
C 0.5730 -2.4215 0.0628
F 1.7364 -2.5037 -0.5942
F 0.8662 -1.9929 1.3004
F 0.0745 -3.6407 0.1597
H -3.9737 1.9442 0.6091
H -0.1972 0.2012 1.4733
H 1.2214 2.1171 0.8180
H 0.2775 2.3274 -0.6741
H 1.9877 -0.1149 0.0536
H 1.8048 0.5215 -1.5953
H -0.6305 0.0584 -1.5321

18
C#C[C@@H]1CC[C@H]1OC(F)(F)F conformer 4, 9.3 kJ/mol
C 3.1825 0.3908 0.1018
C 1.9944 0.3241 0.2940
C 0.5677 0.1979 0.5235
C 0.0452 -0.7677 1.6240
C -1.1542 -1.0991 0.7061
C -0.2656 -0.6533 -0.4586
O -0.8422 -0.1227 -1.6547
C -1.2104 1.1597 -1.6849
F -1.8662 1.3752 -2.8115
F -0.1698 1.9985 -1.6457
F -2.0127 1.5044 -0.6650
H 4.2277 0.4605 -0.0701
H 0.1109 1.1750 0.6679
H -0.1655 -0.3243 2.5913
H 0.7155 -1.6154 1.7438
H -1.5266 -2.1185 0.6835
H -1.9727 -0.4032 0.8668
H 0.3420 -1.4819 -0.8122

**C#C[C@@H]1CC[C@@H]1[S@](C)=O**

conformer  shape             ΔE (kJ/mol)
1          C5-C6-S7-C8 175°  0.0
2          C5-C6-S7-C8 78°   1.3
3          C5-C6-S7-C8 -58°  17.2
4          C5-C6-S7-C8 -40°  19.7

19
C#C[C@@H]1CC[C@@H]1[S@](C)=O conformer 1, 0.0 kJ/mol
C 1.5989 0.0477 -2.4364
C 0.9603 0.5345 -1.5363
C 0.2134 1.1257 -0.4386
C 0.9776 1.5728 0.8343
C -0.2285 1.1009 1.6736
C -0.6891 0.2443 0.4767
S -0.0832 -1.4472 0.6975
C -0.9127 -2.1415 -0.7336
O -0.7897 -1.9737 1.8915
H 2.1662 -0.3826 -3.2239
H -0.3923 1.9506 -0.8148
H 1.2645 2.6189 0.8876
H 1.8508 0.9448 0.9953
H -0.0367 0.5647 2.5993
H -0.9364 1.9047 1.8641
H -1.7545 0.1907 0.2559
H -0.6493 -3.1952 -0.7755
H -1.9849 -2.0292 -0.5836
H -0.5744 -1.6311 -1.6328

19
C#C[C@@H]1CC[C@@H]1[S@](C)=O conformer 2, 1.3 kJ/mol
C 0.4457 -3.0135 1.4228
C 0.8209 -1.9445 1.0104
C 1.2440 -0.6475 0.5141
C 1.0455 0.6065 1.4039
C 0.6172 1.3978 0.1500
C 0.4009 0.0581 -0.5883
S -1.3310 -0.4706 -0.5924
C -1.8441 0.6573 -1.8960
O -1.9512 0.0380 0.6560
H 0.1087 -3.9498 1.7915
H 2.2768 -0.7078 0.1700
H 0.2042 0.4667 2.0765
H 1.9190 0.9523 1.9497
H 1.4278 1.9700 -0.2966
H -0.2624 2.0266 0.2653
H 0.7604 -0.0467 -1.6121
H -2.9246 0.5632 -1.9691
H -1.3793 0.3683 -2.8369
H -1.5783 1.6756 -1.6189

19
C#C[C@@H]1CC[C@@H]1[S@](C)=O conformer 3, 17.2 kJ/mol
C 2.1882 -1.3959 1.3165
C 1.0561 -1.2567 0.9260
C -0.3001 -1.1414 0.4188
C -0.5316 -1.1017 -1.1152
C -1.6357 -0.0423 -0.9012
C -1.1251 0.1757 0.5423
S -0.3312 1.7757 0.8121
C 0.9845 1.7126 -0.4141
O 0.3189 1.7372 2.1407
H 3.1798 -1.4906 1.6839
H -0.9002 -1.9395 0.8580
H -0.8266 -2.0406 -1.5747
H 0.3342 -0.7051 -1.6389
H -2.6370 -0.4663 -0.9114
H -1.6238 0.8277 -1.5559
H -1.8749 0.1630 1.3321
H 1.5156 2.6547 -0.3013
H 0.5592 1.6533 -1.4141
H 1.6497 0.8803 -0.2036

19
C#C[C@@H]1CC[C@@H]1[S@](C)=O conformer 4, 19.7 kJ/mol
C 1.3817 2.2583 0.3105
C 0.5485 1.4575 0.6549
C -0.4154 0.4969 1.1711
C 0.2792 -0.7102 1.8750
C 0.1489 -1.5229 0.5688
C -0.9848 -0.5575 0.1762
S -1.4371 -0.1483 -1.5262
C 0.1901 -0.0123 -2.2721
O -2.0179 1.2162 -1.4645
H 2.0900 2.9767 -0.0200
H -1.1737 1.0242 1.7440
H -0.3567 -1.1110 2.6613
H 1.2786 -0.5294 2.2588
H 1.0281 -1.3837 -0.0568
H -0.0910 -2.5801 0.6384
H -1.9269 -0.9109 0.5985
H 0.8019 0.7009 -1.7293
H 0.6498 -0.9989 -2.3022
H 0.0068 0.3347 -3.2863